# Electron affinities of radicals (calculated, isolated molecules, 298.15 K, ±0.5 kcal/mol)

| radical | anion | electron affinity (kcal/mol) |
| --- | --- | --- |
| O=C[CH]c1cccc(C2CO2)c1 | O=C[CH-]c1cccc(C2CO2)c1 | 50.6 |